## Deprotonation enthalpies, computed (gas phase, 298.15 K, from a machine-learned potential, ±1.8 kJ/mol)

### CC(=O)OCC(=S)c1ccc(F)cc1

{"ion_formed": "[CH2-]C(=O)OCC(=S)c1ccc(F)cc1", "atom": "C", "deprotonation_enthalpy_kj_per_mol": 1496.8}

### CC(=S)B(O)O

{"ion_formed": "CC(=S)B([O-])O", "atom": "O", "deprotonation_enthalpy_kj_per_mol": 1464.7}

### CC(=S)C(=O)O

{"ion_formed": "CC(=S)C(=O)[O-]", "atom": "O", "deprotonation_enthalpy_kj_per_mol": 1395.2}